Bonds broken and formed (calculated, isolated molecules, 298.15 K, bond dissociation enthalpies in kcal/mol, ±0.4 kcal/mol)

CC(=S)Cl + C (methane) → CC(C)=S + Cl (hydrogen chloride)
Broken: C-Cl in CC(=S)Cl 79.4, C-H in C (methane) 104.7
Formed: C-C in CC(C)=S 84.9, Cl-H in Cl (hydrogen chloride) 103.0
ΔH = 184.1 - 187.9 = -3.8 kcal/mol